Computed binding of pairs of molecules (gas phase, best geometry found, against the relaxed molecules far apart, ±0.004 eV)

pair                                        interaction energy (eV)  closest contact
aniline, Nc1ccccc1 with toluene, Cc1ccccc1  -0.275                   H···C 2.73 Å
ammonium, [NH4+] with ethanol, CCO          -1.054                   H···O 1.56 Å